Heats of reaction, computed (isolated molecules, 298.15 K, ±0.4 to 1 kcal/mol)

reaction: type, ΔH (kcal/mol), ΔG (kcal/mol), log10 K
COc1ccc(C=CC(=O)CCl)cc1 + C=CC=C (1,3-butadiene) ⇌ COc1ccc(C2CC=CCC2C(=O)CCl)cc1: Diels-Alder reaction with 1,3-butadiene, -35.8, -20.4, 15.0
COc1ccc(C=CC(=O)CCl)cc1 + NO (hydroxylamine) ⇌ COc1ccc(C=CC(CCl)=NO)cc1 + O (water): oxime formation, -12.4, -10.3, 7.6
COc1ccc(C=CC(=O)CCl)cc1 + C#N (hydrogen cyanide) ⇌ COc1ccc(C=CC(O)(C#N)CCl)cc1: addition of hydrogen cyanide to the carbonyl group, -8.7, 3.0, -2.2
COc1ccc(C=CC(=O)CCl)cc1 + Br (hydrogen bromide) ⇌ COc1ccc(C(Br)CC(=O)CCl)cc1: addition of hydrogen bromide to the C=C bond, -11.7, -0.6, 0.5
COc1ccc(C=CC(=O)CCl)cc1 + O (water) ⇌ COc1ccc(CC(O)C(=O)CCl)cc1: addition of water to the C=C bond, -6.5, 5.9, -4.3
COc1ccc(C=CC(=O)CCl)cc1 + CO (methanol) ⇌ COc1ccc(C=CC(O)(CCl)OC)cc1: addition of methanol to the carbonyl group, -8.9, 4.5, -3.3
COc1ccc(C=CC(=O)CCl)cc1 + C (methane) ⇌ C=Cc1ccc(OC)cc1 + CC(=O)CCl: exchange of groups with methane, 6.8, 4.1, -3.0
COc1ccc(C=CC(=O)CCl)cc1 + C (methane) ⇌ CC=Cc1ccc(OC)cc1 + O=CCCl: exchange of groups with methane, 12.0, 9.0, -6.6
c1cnc(C2CC2)c(C2CC2)c1 + O[N+](=O)[O-] (nitric acid) ⇌ O=[N+]([O-])c1ccc(C2CC2)c(C2CC2)n1 + O (water): nitration of the aromatic ring with nitric acid, -30.3, -29.0, 21.3
c1cnc(C2CC2)c(C2CC2)c1 + [H][H] (hydrogen) ⇌ CCCc1ncccc1C1CC1: opening of the three-membered ring with hydrogen, -34.3, -26.8, 19.6
c1cnc(C2CC2)c(C2CC2)c1 + O[N+](=O)[O-] (nitric acid) ⇌ O=[N+]([O-])c1cnc(C2CC2)c(C2CC2)c1 + O (water): nitration of the aromatic ring with nitric acid, -29.9, -28.6, 21.0
c1cnc(C2CC2)c(C2CC2)c1 + ClCl (chlorine) ⇌ Clc1ccnc(C2CC2)c1C1CC1 + Cl (hydrogen chloride): chlorination of the aromatic ring, -28.4, -27.6, 20.2
c1cnc(C2CC2)c(C2CC2)c1 + ClCl (chlorine) ⇌ ClC1CC1c1cccnc1C1CC1 + Cl (hydrogen chloride): chlorination of a saturated carbon, -28.8, -28.3, 20.7
c1cnc(C2CC2)c(C2CC2)c1 + ClCl (chlorine) ⇌ Clc1ccc(C2CC2)c(C2CC2)n1 + Cl (hydrogen chloride): chlorination of the aromatic ring, -31.4, -31.0, 22.7
c1cnc(C2CC2)c(C2CC2)c1 + ClCl (chlorine) ⇌ ClC1(c2cccnc2C2CC2)CC1 + Cl (hydrogen chloride): chlorination of a saturated carbon, -29.1, -28.2, 20.7
c1cnc(C2CC2)c(C2CC2)c1 + [H][H] (hydrogen) ⇌ CC(C)c1ncccc1C1CC1: opening of the three-membered ring with hydrogen, -35.3, -27.4, 20.1
Nc1cc([N+](=O)[O-])nc(Cl)n1 + 3 [H][H] (hydrogen) ⇌ Nc1cc(N)nc(Cl)n1 + 2 O (water): reduction of the nitro group with hydrogen, -122.6, -119.0, 87.2
Nc1cc([N+](=O)[O-])nc(Cl)n1 + ClCl (chlorine) ⇌ Nc1nc(Cl)nc([N+](=O)[O-])c1Cl + Cl (hydrogen chloride): chlorination of the aromatic ring, -23.7, -23.7, 17.3
Nc1cc([N+](=O)[O-])nc(Cl)n1 + O[N+](=O)[O-] (nitric acid) ⇌ Nc1nc(Cl)nc([N+](=O)[O-])c1[N+](=O)[O-] + O (water): nitration of the aromatic ring with nitric acid, -20.3, -18.1, 13.3
CSc1cnc(C(F)(F)F)cn1 + C (methane) ⇌ CSc1cnc(C)cn1 + FC(F)F (fluoroform): exchange of groups with methane, 1.5, -0.7, 0.5
CSc1cnc(C(F)(F)F)cn1 + OO (hydrogen peroxide) ⇌ CS(=O)c1cnc(C(F)(F)F)cn1 + O (water): oxidation of the sulfur atom with hydrogen peroxide, -45.7, -44.2, 32.4
CSc1cnc(C(F)(F)F)cn1 + ClCl (chlorine) ⇌ CSc1cnc(C(F)(F)F)c(Cl)n1 + Cl (hydrogen chloride): chlorination of the aromatic ring, -26.4, -25.7, 18.8
CSc1cnc(C(F)(F)F)cn1 + ClCl (chlorine) ⇌ FC(F)(F)c1cnc(SCCl)cn1 + Cl (hydrogen chloride): chlorination of a saturated carbon, -24.9, -24.0, 17.6
CSc1cnc(C(F)(F)F)cn1 + O[N+](=O)[O-] (nitric acid) ⇌ CSc1ncc(C(F)(F)F)nc1[N+](=O)[O-] + O (water): nitration of the aromatic ring with nitric acid, -22.8, -20.8, 15.2
CSc1cnc(C(F)(F)F)cn1 + ClCl (chlorine) ⇌ CSc1ncc(C(F)(F)F)nc1Cl + Cl (hydrogen chloride): chlorination of the aromatic ring, -29.7, -28.8, 21.1
CSc1cnc(C(F)(F)F)cn1 + O[N+](=O)[O-] (nitric acid) ⇌ CSc1cnc(C(F)(F)F)c([N+](=O)[O-])n1 + O (water): nitration of the aromatic ring with nitric acid, -20.1, -18.6, 13.6
CC(C)N1CCC(C(C)(C)C)C1 + ClCl (chlorine) ⇌ CC(C)N1CCC(C(C)(C)CCl)C1 + Cl (hydrogen chloride): chlorination of a saturated carbon, -28.6, -27.9, 20.4
CC(C)N1CCC(C(C)(C)C)C1 + ClCl (chlorine) ⇌ CC(C)N1CCC(C(C)(C)C)C1Cl + Cl (hydrogen chloride): chlorination of a saturated carbon, -37.3, -36.7, 26.9
CC(C)N1CCC(C(C)(C)C)C1 + C (methane) ⇌ CC (ethane) + CCN1CCC(C(C)(C)C)C1: exchange of groups with methane, 4.7, 3.5, -2.5
Cc1ccc(-c2ncccn2)cc1 + ClCl (chlorine) ⇌ Cc1ccc(-c2nccc(Cl)n2)cc1 + Cl (hydrogen chloride): chlorination of the aromatic ring, -31.2, -30.6, 22.4
Cc1ccc(-c2ncccn2)cc1 + ClCl (chlorine) ⇌ Cc1ccc(-c2ncccn2)c(Cl)c1 + Cl (hydrogen chloride): chlorination of the aromatic ring, -24.3, -23.8, 17.4
Cc1ccc(-c2ncccn2)cc1 + O[N+](=O)[O-] (nitric acid) ⇌ Cc1ccc(-c2ncc([N+](=O)[O-])cn2)cc1 + O (water): nitration of the aromatic ring with nitric acid, -27.1, -25.7, 18.8
Cc1ccc(-c2ncccn2)cc1 + O[N+](=O)[O-] (nitric acid) ⇌ Cc1ccc(-c2ncccn2)c([N+](=O)[O-])c1 + O (water): nitration of the aromatic ring with nitric acid, -24.8, -23.2, 17.0
Cc1ccc(-c2ncccn2)cc1 + ClCl (chlorine) ⇌ ClCc1ccc(-c2ncccn2)cc1 + Cl (hydrogen chloride): chlorination of a saturated carbon, -27.1, -26.0, 19.1
CC(C)(C)C1CCCC(C(=O)Oc2nn[nH]n2)CC1 + O (water) ⇌ CC(C)(C)C1CCCC(C(=O)O)CC1 + Oc1nn[nH]n1: hydrolysis of the C(=O)-O bond, -5.0, -6.6, 4.8
CC(C)(C)C1CCCC(C(=O)Oc2nn[nH]n2)CC1 + ClCl (chlorine) ⇌ CC(C)(C)C1CCCC(C(=O)Oc2nn[nH]n2)CC1Cl + Cl (hydrogen chloride): chlorination of a saturated carbon, -30.0, -28.9, 21.2
CC(C)(C)C1CCCC(C(=O)Oc2nn[nH]n2)CC1 + ClCl (chlorine) ⇌ CC(C)(CCl)C1CCCC(C(=O)Oc2nn[nH]n2)CC1 + Cl (hydrogen chloride): chlorination of a saturated carbon, -28.5, -27.3, 20.0
COP(=O)(CC(C)=O)OC + NO (hydroxylamine) ⇌ COP(=O)(CC(C)=NO)OC + O (water): oxime formation, -11.0, -8.9, 6.6
COP(=O)(CC(C)=O)OC + O (water) ⇌ CO (methanol) + COP(=O)(O)CC(C)=O: hydrolysis of the phosphate, 1.7, 1.2, -0.9
COP(=O)(CC(C)=O)OC + C (methane) ⇌ CC=O (acetaldehyde) + CCP(=O)(OC)OC: exchange of groups with methane, 10.1, 7.4, -5.4
COP(=O)(CC(C)=O)OC + CN (methylamine) ⇌ CN=C(C)CP(=O)(OC)OC + O (water): imine formation with methylamine, -0.4, 1.2, -0.9
COP(=O)(CC(C)=O)OC + [H][H] (hydrogen) ⇌ COP(=O)(CC(C)O)OC: hydrogenation of the C=O bond, -16.3, -7.1, 5.2
COP(=O)(CC(C)=O)OC + ClCl (chlorine) ⇌ COP(=O)(CC(C)=O)OCCl + Cl (hydrogen chloride): chlorination of a saturated carbon, -29.2, -28.3, 20.8
COP(=O)(CC(C)=O)OC + C#N (hydrogen cyanide) ⇌ COP(=O)(CC(C)(O)C#N)OC: addition of hydrogen cyanide to the carbonyl group, -12.3, -0.6, 0.5
COP(=O)(CC(C)=O)OC + C (methane) ⇌ CC(C)=O (acetone) + COP(C)(=O)OC: exchange of groups with methane, 1.8, -1.3, 1.0
COCN(C)C(=O)Cc1ccccc1 + ClCl (chlorine) ⇌ COC(Cl)N(C)C(=O)Cc1ccccc1 + Cl (hydrogen chloride): chlorination of a saturated carbon, -33.2, -32.4, 23.8
COCN(C)C(=O)Cc1ccccc1 + O[N+](=O)[O-] (nitric acid) ⇌ COCN(C)C(=O)Cc1ccccc1[N+](=O)[O-] + O (water): nitration of the aromatic ring with nitric acid, -30.4, -28.0, 20.5
COCN(C)C(=O)Cc1ccccc1 + ClCl (chlorine) ⇌ COCN(C)C(=O)C(Cl)c1ccccc1 + Cl (hydrogen chloride): chlorination of a saturated carbon, -26.0, -24.7, 18.1
COCN(C)C(=O)Cc1ccccc1 + O (water) ⇌ CNCOC + O=C(O)Cc1ccccc1 (carboxymethylbenzene): hydrolysis of the C(=O)-N bond, 5.9, 3.9, -2.9
COCN(C)C(=O)Cc1ccccc1 + ClCl (chlorine) ⇌ COCN(C)C(=O)Cc1cccc(Cl)c1 + Cl (hydrogen chloride): chlorination of the aromatic ring, -29.9, -28.7, 21.0
COCN(C)C(=O)Cc1ccccc1 + C (methane) ⇌ CCc1ccccc1 (ethylbenzene) + COCN(C)C=O: exchange of groups with methane, 5.9, 2.6, -1.9
COCN(C)C(=O)Cc1ccccc1 + C (methane) ⇌ COCN(C)C(C)=O + Cc1ccccc1 (toluene): exchange of groups with methane, 2.3, -1.3, 0.9
COCN(C)C(=O)Cc1ccccc1 + O[N+](=O)[O-] (nitric acid) ⇌ COCN(C)C(=O)Cc1cccc([N+](=O)[O-])c1 + O (water): nitration of the aromatic ring with nitric acid, -30.4, -28.8, 21.1
CCCSCC(=O)O ⇌ CCCSC + O=C=O (carbon dioxide): loss of carbon dioxide, -7.5, -18.5, 13.5
CCCSCC(=O)O + C (methane) ⇌ CCC (propane) + CSCC(=O)O: exchange of groups with methane, 3.6, 1.8, -1.3
CCCSCC(=O)O + ClCl (chlorine) ⇌ CCCSC(Cl)C(=O)O + Cl (hydrogen chloride): chlorination of a saturated carbon, -24.5, -23.7, 17.4
CCCSCC(=O)O + ClCl (chlorine) ⇌ CCC(Cl)SCC(=O)O + Cl (hydrogen chloride): chlorination of a saturated carbon, -29.7, -28.8, 21.1
CCCSCC(=O)O + CO (methanol) ⇌ CCCSCC(=O)OC + O (water): esterification with methanol, -5.0, -3.5, 2.6
CCCSCC(=O)O + CN (methylamine) ⇌ CCCSCC(=O)NC + O (water): condensation of the acid with methylamine, -8.8, -8.3, 6.1
CCCSCC(=O)O + OO (hydrogen peroxide) ⇌ CCCS(=O)CC(=O)O + O (water): oxidation of the sulfur atom with hydrogen peroxide, -53.5, -51.4, 37.7
CCCSCC(=O)O + C (methane) ⇌ CC(=O)O (acetic acid) + CCCSC: exchange of groups with methane, 1.6, -1.4, 1.0
CCC(CC=O)C(C)C + OO (hydrogen peroxide) ⇌ CCC(CC(=O)O)C(C)C + O (water): oxidation of the C(=O)-H group with hydrogen peroxide, -88.9, -87.5, 64.2
CCC(CC=O)C(C)C + CN (methylamine) ⇌ CCC(CC=NC)C(C)C + O (water): imine formation with methylamine, -4.6, -3.4, 2.5
CCC(CC=O)C(C)C + O (water) ⇌ CCC(CC(O)O)C(C)C: hydration of the carbonyl group, -6.1, 5.4, -3.9
CCC(CC=O)C(C)C + NO (hydroxylamine) ⇌ CCC(CC=NO)C(C)C + O (water): oxime formation, -12.6, -11.0, 8.1
CCC(CC=O)C(C)C + C#N (hydrogen cyanide) ⇌ CCC(CC(O)C#N)C(C)C: addition of hydrogen cyanide to the carbonyl group, -11.8, -0.5, 0.4
CCC(CC=O)C(C)C + [H][H] (hydrogen) ⇌ CCC(CCO)C(C)C: hydrogenation of the C=O bond, -15.3, -6.5, 4.7
CCC(CC=O)C(C)C + C (methane) ⇌ CC (ethane) + CCC(CC)CC=O: exchange of groups with methane, 3.3, 1.8, -1.3
CCC(CC=O)C(C)C + C (methane) ⇌ C=O (formaldehyde) + CCC(CC)C(C)C: exchange of groups with methane, 13.3, 12.4, -9.1
C#CC=CBr + Cl (hydrogen chloride) ⇌ C#CCC(Cl)Br: addition of hydrogen chloride to the C=C bond, -10.6, 0.0, 0.0
C#CC=CBr + C=CC=C (1,3-butadiene) ⇌ C#CC1CC=CCC1Br: Diels-Alder reaction with 1,3-butadiene, -40.3, -25.5, 18.7
C#CC=CBr + [H][H] (hydrogen) ⇌ C=CC=CBr: hydrogenation of the C#C bond to C=C, -43.2, -34.3, 25.1
C#CC=CBr + BrBr (bromine) ⇌ C#CC(Br)C(Br)Br: addition of bromine to the C=C bond, -18.8, -7.6, 5.5
C#CC=CBr + Cl (hydrogen chloride) ⇌ C#CC(Cl)CBr: addition of hydrogen chloride to the C=C bond, -10.6, -0.1, 0.1
C#CC=CBr + Br (hydrogen bromide) ⇌ C#CC(Br)CBr: addition of hydrogen bromide to the C=C bond, -13.3, -2.8, 2.0
C#CC=CBr + O (water) ⇌ C#CCC(O)Br: addition of water to the C=C bond, -12.7, -1.4, 1.0
C#CC=CBr + [H][H] (hydrogen) ⇌ C#CCCBr: hydrogenation of the C=C bond, -29.3, -20.8, 15.3